## Calculated geometry and vibrations of NCc1ccc(/C=C/c2ccccc2)c(/C=N\O)c1Cl, C16H15ClN2O (gas phase, Å, at the energy minimum)

35
NCc1ccc(/C=C/c2ccccc2)c(/C=N\O)c1Cl
Cl 2.947 3.181 -1.622
H 5.099 2.283 -0.076
C -1.199 -1.117 0.711
H -1.633 3.143 0.768
H 0.257 2.486 -2.490
C -3.578 -1.021 -0.114
C 4.954 1.246 -0.376
C 3.490 0.891 -0.294
C 0.746 0.160 -0.172
H -2.280 -2.770 2.473
H -6.329 -2.592 1.097
H -1.312 0.297 -0.832
H -4.637 -3.462 2.683
H 5.414 0.127 -2.020
H 1.469 -1.600 0.820
H -3.297 -0.339 -0.905
O -0.883 2.612 0.492
C 1.137 1.361 -0.795
C 0.157 2.266 -1.434
C -4.346 -2.779 1.898
C -2.610 -1.503 0.776
C 3.077 -0.292 0.318
C 1.742 -0.657 0.370
C 2.493 1.690 -0.848
H 3.827 -0.942 0.752
C -4.904 -1.411 0.002
C -0.667 -0.221 -0.135
H 5.497 0.627 0.338
C -5.295 -2.291 1.009
N 5.569 1.071 -1.690
N -0.818 2.877 -0.876
H 5.129 1.690 -2.359
H -0.562 -1.593 1.447
H -5.636 -1.029 -0.695
C -3.017 -2.388 1.779

Harmonic vibrations (cm^-1): 9, 31, 49, 55, 74, 78, 100, 121, 172, 188, 205, 215, 226, 247, 258, 309, 342, 367, 398, 407, 419, 443, 483, 494, 512, 526, 557, 590, 627, 635, 655, 700, 743, 758, 774, 827, 836, 848, 852, 873, 879, 889, 898, 912, 928, 943, 974, 986, 990, 1002, 1005, 1016, 1050, 1100, 1102, 1150, 1165, 1173, 1196, 1202, 1235, 1271, 1290, 1292, 1314, 1335, 1345, 1352, 1366, 1370, 1382, 1394, 1439, 1482, 1493, 1505, 1534, 1597, 1626, 1637, 1649, 1664, 1688, 1694, 3060, 3108, 3152, 3172, 3175, 3178, 3179, 3184, 3192, 3200, 3201, 3209, 3500, 3586, 3836
Zero-point energy: 7.529 eV
Entropy at 298.15 K (vibrations below 60 cm^-1 counted as 60): 585.8 J/(mol K)
Rotational constants (GHz): 0.746, 0.137, 0.121